# Isomers (computed, gas phase, 298.15 K, ±1 kJ/mol)

## C6H9FO2

| isomer | relative enthalpy (kJ/mol) |
| --- | --- |
| COC(=O)[C@H]1C[C@@H]1CF | 0 |
| COC(=O)[C@H]1C[C@H]1CF | 3 |

## C11H12F3NO

| isomer | relative enthalpy (kJ/mol) |
| --- | --- |
| OCCC/N=C/c1ccc(C(F)(F)F)cc1 | 0 |
| OCCC/N=C\c1ccc(C(F)(F)F)cc1 | 24 |

## C8H10F2O3

| isomer | relative enthalpy (kJ/mol) |
| --- | --- |
| O=C(O)C[C@H]1CC[C@H](C(F)F)C1=O | 0 |
| O=C(O)C[C@H]1CC[C@@H](C(F)F)C1=O | 5 |

## C12H16O

| isomer | relative enthalpy (kJ/mol) |
| --- | --- |
| CC(C)c1cccc(/C=C/CO)c1 | 0 |
| CC(C)c1cccc(/C=C\CO)c1 | 8 |